Calculated conformers of C=C[C@H](C)OC/C=C/F (isolated molecules, atoms numbered as in the SMILES, hydrogens last, ±0.4 kJ/mol):

conformer: shape | energy above the lowest (kJ/mol)
1: C1-C2-C3-C4 -119°; C2-C3-O5-C6 -68°; C3-O5-C6-C7 -70°; O5-C6-C7-C8 121° | 0.00
2: C1-C2-C3-C4 -119°; C2-C3-O5-C6 -69°; C3-O5-C6-C7 -175°; O5-C6-C7-C8 -119° | 2.51
3: C1-C2-C3-C4 -120°; C2-C3-O5-C6 -71°; C3-O5-C6-C7 178°; O5-C6-C7-C8 0° | 2.63
4: C1-C2-C3-C4 -122°; C2-C3-O5-C6 -74°; C3-O5-C6-C7 -84°; O5-C6-C7-C8 -9° | 5.09
5: C1-C2-C3-C4 -118°; C2-C3-O5-C6 -63°; C3-O5-C6-C7 -67°; O5-C6-C7-C8 -106° | 6.16